Reaction enthalpies from bond strengths, computed (isolated molecules, 298.15 K, bond dissociation enthalpies in kcal/mol, from a machine-learned potential, ±0.6 kcal/mol)

CC(=O)Nc1ncnc(C(N)=O)n1 + chlorine, ClCl -> NC(=O)c1ncnc(NC(=O)CCl)n1 + hydrogen chloride, Cl; broken C-H in CC(=O)Nc1ncnc(C(N)=O)n1 97.6, Cl-Cl in chlorine, ClCl 57.8; formed C-Cl in NC(=O)c1ncnc(NC(=O)CCl)n1 75.7, H-Cl in hydrogen chloride, Cl 103.0; ΔH 155.4 - 178.7 = -23.3 kcal/mol

O=C(Nc1cccc2ocnc12)NC1CCNCN1 + chloromethane, CCl -> methane, C + O=C(Nc1cccc2oc(Cl)nc12)NC1CCNCN1; broken H-C in O=C(Nc1cccc2ocnc12)NC1CCNCN1 118.5, C-Cl in chloromethane, CCl 83.6; formed H-C in methane, C 104.7, C-Cl in O=C(Nc1cccc2oc(Cl)nc12)NC1CCNCN1 99.5; ΔH 202.1 - 204.2 = -2.1 kcal/mol

Cc1cccc2cc([N+](=O)[O-])[nH]c12 + bromine, BrBr -> bromomethane, CBr + O=[N+]([O-])c1cc2cccc(Br)c2[nH]1; broken C-C in Cc1cccc2cc([N+](=O)[O-])[nH]c12 105.8, Br-Br in bromine, BrBr 46.0; formed C-Br in bromomethane, CBr 70.2, C-Br in O=[N+]([O-])c1cc2cccc(Br)c2[nH]1 83.9; ΔH 151.8 - 154.1 = -2.3 kcal/mol